Computed positions (Å) and forces (eV/Å, ±0.009), distorted molecules. Atoms in the order of the SMILES, hydrogens last

# C[S@@](=O)[C@H]1CC[C@H](c2ccc(F)cc2)C1=O

Energy above the relaxed shape: 0.372 eV

29
positions, forces
C 2.106 -3.174 1.538 0.258 0.144 1.215
S 0.520 -2.694 2.159 -0.665 0.169 0.891
O 0.667 -1.443 2.963 0.201 -0.362 -0.293
C -0.299 -2.193 0.628 -0.064 -0.413 -0.098
C -1.743 -1.770 0.970 0.333 0.646 -1.731
C -1.924 -0.426 0.186 0.982 -0.314 -0.578
C -0.503 0.251 0.246 -1.172 -1.226 2.190
C -0.204 1.444 -0.541 -0.843 1.116 -2.162
C -1.117 1.945 -1.537 -0.273 -2.895 2.184
C -0.789 2.993 -2.319 -0.282 1.510 -1.001
C 0.422 3.625 -2.125 0.604 -0.425 0.666
F 0.733 4.683 -2.865 0.072 0.483 -0.376
C 1.341 3.182 -1.172 -0.483 0.774 -1.191
C 1.022 2.090 -0.428 0.068 -1.316 1.572
C 0.392 -0.961 0.059 1.285 0.063 -1.008
O 1.491 -0.978 -0.482 -1.244 0.008 0.638
H 2.669 -3.466 2.436 -0.152 0.036 -0.347
H 1.991 -4.008 0.882 -0.036 -0.512 -0.513
H 2.561 -2.329 1.077 0.434 0.493 -0.513
H -0.207 -3.079 -0.027 -0.120 0.561 0.036
H -1.824 -1.570 2.013 -0.164 0.051 0.836
H -2.479 -2.505 0.647 0.087 -0.003 0.216
H -2.722 0.176 0.588 -0.142 0.303 0.186
H -2.153 -0.624 -0.879 -0.011 -0.086 0.465
H -0.364 0.479 1.345 0.051 -0.182 -0.758
H -2.083 1.393 -1.644 0.896 0.813 -0.061
H -1.500 3.387 -3.039 0.263 -0.045 0.006
H 2.284 3.661 -1.051 0.424 0.388 -0.048
H 1.735 1.712 0.319 -0.306 0.222 -0.424

# C=C(C)CO/C=C/CF

Energy above the relaxed shape: 0.989 eV

20
positions, forces
C 0.698 -3.047 0.137 1.720 1.279 2.873
C 0.997 -1.752 0.533 -0.458 -1.117 -3.198
C 2.165 -1.345 1.340 0.485 -0.347 2.082
C 0.340 -0.603 -0.254 -3.339 -2.207 1.759
O -0.244 0.248 0.760 2.809 -2.881 1.717
C -0.902 1.263 0.415 -2.767 4.553 -1.994
C -1.245 1.614 -0.867 0.446 -1.301 0.069
C -2.018 2.850 -1.140 -0.098 -1.780 -1.021
F -1.264 3.757 -1.813 0.964 1.155 -0.643
H 1.281 -3.839 0.711 -0.980 0.776 -1.175
H -0.145 -3.304 -0.474 -0.061 -0.029 -0.224
H 2.676 -2.199 1.838 -0.234 0.256 -0.734
H 1.819 -0.774 2.236 0.256 0.132 -0.886
H 2.916 -0.763 0.777 -0.498 -0.160 0.237
H 0.969 -0.065 -0.909 0.759 0.671 -0.612
H -0.602 -1.007 -0.764 1.610 0.334 -0.010
H -1.227 1.952 1.273 0.570 -1.193 -1.206
H -1.015 0.931 -1.760 -0.242 1.239 1.536
H -2.375 3.304 -0.265 -0.549 0.577 1.335
H -2.835 2.609 -1.812 -0.390 0.044 0.097